**Conformers, computed (isolated molecules, atoms numbered as in the SMILES, hydrogens last, from a machine-learned potential, ±0.004 eV)**

CC#C/C=C\C=N/CC#N

conformer	shape	ΔE (eV)
1	C4-C5-C6-N7 -177°; C6-N7-C8-C9 -71°	0.000
2	C4-C5-C6-N7 -180°; C6-N7-C8-C9 180°	0.028
3	C4-C5-C6-N7 180°; C6-N7-C8-C9 -180°	0.028
4	C4-C5-C6-N7 -60°; C6-N7-C8-C9 126°	0.049
5	C4-C5-C6-N7 -58°; C6-N7-C8-C9 125°	0.053

C#C[C@@H](c1ccccc1)c1ccc(Cl)cc1

conformer	shape	ΔE (eV)
1	C2-C3-C4-C5 59°; C2-C3-C10-C11 172°	0.000
2	C2-C3-C4-C5 -166°; C2-C3-C10-C11 -58°	0.004
3	C2-C3-C4-C5 40°; C2-C3-C10-C11 50°	0.019

C=CC(=N)CCCl

conformer	shape	ΔE (eV)
1	C1-C2-C3-N4 -180°; C2-C3-C5-C6 -180°; C3-C5-C6-Cl7 -180°	0.000
2	C1-C2-C3-N4 -179°; C2-C3-C5-C6 82°; C3-C5-C6-Cl7 -177°	0.061
3	C1-C2-C3-N4 -178°; C2-C3-C5-C6 80°; C3-C5-C6-Cl7 -179°	0.067
4	C1-C2-C3-N4 -176°; C2-C3-C5-C6 77°; C3-C5-C6-Cl7 66°	0.079
5	C1-C2-C3-N4 -167°; C2-C3-C5-C6 66°; C3-C5-C6-Cl7 61°	0.108

CN(C)CC(C)(C)C1(F)CC1

conformer	shape	ΔE (eV)
1	C1-N2-C4-C5 -133°; N2-C4-C5-C6 180°; C4-C5-C8-F9 -55°	0.000
2	C1-N2-C4-C5 118°; N2-C4-C5-C6 60°; C4-C5-C8-F9 -62°	0.027
3	C1-N2-C4-C5 100°; N2-C4-C5-C6 -54°; C4-C5-C8-F9 173°	0.066
4	C1-N2-C4-C5 128°; N2-C4-C5-C6 56°; C4-C5-C8-F9 175°	0.070
5	C1-N2-C4-C5 -95°; N2-C4-C5-C6 -58°; C4-C5-C8-F9 -77°	0.106

O/N=C/OB(O)[C@@]1(NO)CCCCCO1

conformer	shape	ΔE (eV)
1	H16-O1-N2-C3 -179°; N2-C3-O4-B5 -2°; C3-O4-B5-O6 4°; O4-B5-O6-H18 -4°; O4-B5-C7-N8 117°; hydrogen bond O6-H···N2 1.90 Å	0.000
2	H16-O1-N2-C3 179°; N2-C3-O4-B5 4°; C3-O4-B5-O6 -5°; O4-B5-O6-H18 3°; O4-B5-C7-N8 -57°; hydrogen bond O6-H···N2 1.91 Å	0.020
3	H16-O1-N2-C3 -180°; N2-C3-O4-B5 177°; C3-O4-B5-O6 0°; O4-B5-O6-H18 -177°; O4-B5-C7-N8 -66°; hydrogen bond O6-H···O15 2.01 Å	0.028
4	H16-O1-N2-C3 -179°; N2-C3-O4-B5 -3°; C3-O4-B5-O6 3°; O4-B5-O6-H18 -2°; O4-B5-C7-N8 -174°; hydrogen bond O6-H···N2 1.89 Å	0.243
5	H16-O1-N2-C3 -173°; N2-C3-O4-B5 78°; C3-O4-B5-O6 -172°; O4-B5-O6-H18 180°; O4-B5-C7-N8 148°; hydrogen bond O6-H···O9 1.90 Å	0.277

O/N=C\OB(O)[C@@]1(NO)CCCCCO1

conformer	shape	ΔE (eV)
1	H16-O1-N2-C3 1°; N2-C3-O4-B5 180°; C3-O4-B5-O6 -5°; O4-B5-O6-H18 180°; O4-B5-C7-N8 -64°; hydrogen bond O6-H···O15 2.09 Å	0.000
2	H16-O1-N2-C3 180°; N2-C3-O4-B5 175°; C3-O4-B5-O6 -1°; O4-B5-O6-H18 -177°; O4-B5-C7-N8 -68°; hydrogen bond O6-H···O15 2.02 Å	0.059
3	H16-O1-N2-C3 179°; N2-C3-O4-B5 -69°; C3-O4-B5-O6 -9°; O4-B5-O6-H18 -178°; O4-B5-C7-N8 -66°; hydrogen bond O6-H···O15 2.08 Å	0.064
4	H16-O1-N2-C3 -180°; N2-C3-O4-B5 172°; C3-O4-B5-O6 168°; O4-B5-O6-H18 -5°; O4-B5-C7-N8 111°	0.122